# Computed geometry (gas phase, Å, at the energy minimum)

35
C10H20Cl2NOP
H 0.60 -0.19 -2.90
O -0.23 -1.74 1.90
C 0.93 1.06 0.29
H -2.53 -1.68 1.12
H 3.31 -2.29 -0.93
C 2.74 -1.70 -0.21
H 0.43 1.93 -1.63
H 1.06 -2.23 3.38
Cl 0.92 3.70 -0.18
H -1.44 0.48 -1.76
H 2.12 0.36 -2.15
Cl -3.34 1.77 -2.13
C -1.94 -1.12 0.40
P 1.04 -1.47 -0.87
C -2.08 1.02 -1.07
N 0.37 -0.26 0.13
H -3.22 0.60 0.69
H 1.63 -0.92 2.33
H -3.62 -0.40 -0.68
H 3.27 -0.76 -0.05
C -2.79 0.03 -0.14
H -1.67 -1.80 -0.41
H -0.86 0.19 1.72
C -0.66 -0.67 1.08
H 2.70 -2.26 0.72
H -1.52 2.16 0.70
H 1.99 1.07 0.04
H 0.35 -0.61 3.53
C 0.76 -1.34 2.83
H 0.85 1.38 1.33
C 1.50 -0.51 -2.37
H 2.06 -1.17 -3.02
C 0.21 2.09 -0.57
H -1.65 3.10 -0.77
C -1.30 2.15 -0.37
SMILES: CO[C@@H]1CC[C@@H](Cl)C[C@@H](Cl)CN1P(C)C

35
C10H20Cl2NOP
H 3.09 0.89 0.43
H -2.23 -1.99 1.06
H -0.54 2.56 2.49
H -2.19 -0.31 0.59
H 1.34 0.28 -3.04
H 1.05 2.11 0.72
H -2.60 -1.18 -1.49
C -1.58 -1.11 1.01
C 2.92 0.73 -0.63
Cl -0.02 0.77 4.32
H -2.05 -0.54 3.02
H 0.78 0.18 2.22
H -1.27 0.84 -0.78
C -0.21 0.94 -0.58
H 3.89 0.57 -1.10
H -0.68 -1.62 2.90
C -0.01 1.97 0.53
H 0.23 -2.18 0.61
N 0.41 -0.34 -0.27
C -0.72 1.70 1.85
C -0.42 -1.47 0.09
P 1.94 -0.80 -0.89
Cl -0.59 3.55 -0.11
C -1.69 -1.57 -1.95
H 1.12 -1.48 -3.06
H -1.97 -2.31 -2.70
H -1.16 -0.75 -2.45
H 2.47 1.62 -1.07
C 1.75 -0.67 -2.71
O -0.86 -2.24 -1.03
H 2.74 -0.79 -3.17
C -1.16 -0.76 2.43
H 0.23 1.35 -1.49
H -1.80 1.65 1.70
C -0.22 0.44 2.56
SMILES: CO[C@@H]1CC[C@H](Cl)C[C@H](Cl)CN1P(C)C

26
C11H13ClO
C -0.14 1.64 -0.80
H -1.68 0.84 1.30
H -0.36 2.71 -0.81
H -2.55 2.08 0.38
H -2.98 0.30 -2.20
C -2.23 1.04 0.38
C 1.62 -2.51 0.18
C 1.14 1.23 -0.22
C 1.36 -0.11 0.38
H 1.78 2.01 0.18
C 1.69 -1.46 2.36
H 1.33 -1.16 -1.47
H 1.47 0.66 2.39
H 1.67 -3.40 -0.42
Cl 1.98 -4.15 2.29
C -1.35 0.75 -0.84
C 1.75 -2.60 1.56
H -3.12 0.41 0.37
C 1.51 -0.22 1.77
H 1.80 -1.56 3.43
C 1.43 -1.26 -0.40
H -1.48 0.78 -3.00
H -2.48 2.00 -2.21
O 0.97 1.29 -1.64
C -2.12 0.97 -2.14
H -1.01 -0.28 -0.80
SMILES: CC(C)[C@@H]1O[C@@H]1c1ccc(Cl)cc1

15
C4H8N2O
H 2.00 2.72 0.60
H -1.07 -0.12 -1.25
H 0.53 3.26 1.40
H -1.76 -2.41 -1.84
N 0.20 0.25 0.35
C -0.50 -1.95 -0.33
H 0.09 -2.41 0.45
C 0.28 1.59 0.11
C 1.10 2.38 1.10
C -0.51 -0.62 -0.49
H 1.37 1.81 1.98
H 0.67 -0.12 1.16
H -0.82 -3.67 -1.34
O -0.27 2.11 -0.85
N -1.31 -2.84 -1.05
SMILES: CC(=O)N/C=C/N

26
C10H14N2
H -0.95 -0.21 -0.14
H 0.43 0.26 -3.49
H 1.96 0.76 -0.14
C -1.19 -0.20 2.52
C 1.52 -1.74 0.49
H -2.20 -0.17 2.93
C -1.54 -0.09 -2.91
H 0.40 1.96 -1.55
C -0.73 1.16 2.08
N -0.76 0.77 -0.34
C 1.57 0.25 -1.02
C 1.44 -1.21 -0.74
H -2.30 -0.03 -2.14
C -0.30 0.33 -2.69
H -0.18 2.53 0.60
H 2.28 0.41 -1.84
H 1.23 -1.86 -1.58
H -1.21 -0.91 1.69
C -0.30 -0.76 3.55
H 1.73 -1.12 1.35
C 0.22 0.89 -1.40
H -1.84 -0.49 -3.87
H 1.40 -2.80 0.66
N 0.41 -1.18 4.35
C -0.53 1.52 0.80
H -0.57 1.90 2.85
SMILES: C=CC[C@@H](C=C)N/C=C\CC#N